Geometry and vibrations, calculated (gas phase, Å, at the energy minimum)

Clc1snnc1OC[C@@H]1CCCS1, C7H9ClN2OS2:

22
Clc1snnc1OC[C@@H]1CCCS1 C7H9ClN2OS2
Cl -2.5566 -3.2005 -1.9444
C -2.5088 -2.7001 -0.3235
S -3.7177 -2.9577 0.8294
N -2.8613 -2.1805 2.0315
N -1.7166 -1.7437 1.6023
C -1.4843 -2.0157 0.2943
O -0.3637 -1.6610 -0.3359
C 0.5986 -0.9077 0.4300
C 0.1905 0.5493 0.5659
C 0.1069 1.2759 -0.7742
C 1.5227 1.7071 -1.1368
C 2.0932 2.3792 0.1044
S 1.4753 1.4195 1.5286
H 1.5224 -0.9994 -0.1346
H 0.7270 -1.3650 1.4089
H -0.7455 0.6090 1.1177
H -0.5257 2.1577 -0.6635
H -0.3403 0.6314 -1.5314
H 2.1270 0.8366 -1.3953
H 1.5353 2.3836 -1.9911
H 3.1801 2.3763 0.1245
H 1.7415 3.4056 0.1930

Harmonic vibrations (cm^-1): 23, 35, 50, 91, 143, 165, 203, 238, 274, 303, 329, 406, 436, 489, 519, 537, 564, 647, 681, 700, 703, 767, 834, 842, 864, 909, 948, 961, 996, 1024, 1074, 1087, 1097, 1122, 1170, 1184, 1227, 1257, 1270, 1284, 1301, 1342, 1360, 1364, 1378, 1411, 1485, 1489, 1496, 1510, 1571, 3051, 3053, 3067, 3084, 3098, 3101, 3108, 3130, 3150
Zero-point energy: 4.401 eV
Entropy at 298.15 K (vibrations below 60 cm^-1 counted as 60): 472.3 J/(mol K)
Rotational constants (GHz): 1.197, 0.273, 0.235

c1cncc(Oc2cnccn2)c1, C9H7N3O:

20
c1cncc(Oc2cnccn2)c1 C9H7N3O
C -2.4606 -1.6701 -0.2043
C -3.2542 -1.2769 0.8684
N -3.0709 -0.1414 1.5434
C -2.0644 0.6447 1.1575
C -1.2288 0.3282 0.0982
O -0.2856 1.2697 -0.2784
C 1.0231 0.9149 -0.3006
C 1.9078 1.8549 -0.8537
N 3.2052 1.6163 -0.9102
C 3.6220 0.4402 -0.4123
C 2.7379 -0.4706 0.1297
N 1.4164 -0.2372 0.1884
C -1.4197 -0.8479 -0.6071
H -2.6600 -2.6006 -0.7152
H -4.0750 -1.8992 1.1984
H -1.9135 1.5689 1.6999
H 1.5339 2.7916 -1.2434
H 4.6817 0.2350 -0.4550
H 3.0806 -1.4140 0.5311
H -0.7759 -1.1063 -1.4346

Harmonic vibrations (cm^-1): 26, 40, 89, 195, 238, 312, 380, 415, 429, 485, 534, 585, 622, 652, 680, 719, 764, 807, 838, 858, 901, 933, 941, 962, 982, 998, 1025, 1042, 1059, 1080, 1129, 1186, 1213, 1215, 1244, 1266, 1320, 1328, 1355, 1436, 1461, 1501, 1513, 1588, 1625, 1632, 1639, 3181, 3185, 3189, 3193, 3204, 3208, 3218
Zero-point energy: 4.068 eV
Entropy at 298.15 K (vibrations below 60 cm^-1 counted as 60): 411.4 J/(mol K)
Rotational constants (GHz): 2.573, 0.449, 0.417